A relaxed molecule, computed positions (Å). Atoms in no particular order

atom x y z
C1 0.18 1.21 -1.31
H2 0.01 2.87 0.03
H3 0.07 -0.73 -0.39
C4 -0.34 1.28 -3.67
H5 1.64 2.28 -0.17
C6 -0.40 -0.81 -2.49
H7 -0.18 -3.39 4.14
H8 0.73 -2.09 4.95
C9 -0.12 -2.32 4.31
C10 0.60 1.96 -0.06
H11 -0.56 -1.88 -2.48
O12 0.00 -2.09 1.91
H13 -1.02 -1.96 4.81
H14 0.18 2.99 -2.50
C15 0.35 0.48 2.14
C16 0.02 1.92 -2.49
C17 0.47 1.18 1.17
C18 -0.04 -0.17 -1.31
H19 -0.46 1.84 -4.58
H20 -0.83 -0.61 -4.58
C21 -0.55 -0.10 -3.67
C22 0.03 -1.62 3.00
O23 0.21 -0.26 3.23

Bonds of each atom but hydrogen, with their lengths:
C1: C10 1.52, C16 1.39, C18 1.40
C4: C16 1.39, H19 1.08, C21 1.40
C6: H11 1.08, C18 1.39, C21 1.39
C9: H7 1.09, H8 1.09, H13 1.09, C22 1.49
C10: C1 1.52, H2 1.09, H5 1.09, C17 1.46
O12: C22 1.19
C15: C17 1.20, O23 1.32
C16: C1 1.39, C4 1.39, H14 1.08
C17: C10 1.46, C15 1.20
C18: C1 1.40, H3 1.08, C6 1.39
C21: C4 1.40, C6 1.39, H20 1.08
C22: C9 1.49, O12 1.19, O23 1.39
O23: C15 1.32, C22 1.39

Double bond: O12=C22
Triple bond: C15#C17
Aromatic bonds: C1:C16, C1:C18, C4:C16, C4:C21, C6:C18, C6:C21

SMILES: CC(=O)OC#CCc1ccccc1

Atoms in the order of the SMILES: C9, C22, O12, O23, C15, C17, C10, C1, C16, C4, C21, C6, C18